Heats of reaction, calculated (gas phase, 298.15 K, ±0.6 kcal/mol):

reaction                                                                       type                                                 heat of reaction (kcal/mol)
Sc1ccnnc1 + ClCl = Sc1cnnc(Cl)c1 + Cl                                          chlorination of the aromatic ring                    -28.9
Sc1ccnnc1 + ClCl = Sc1cnncc1Cl + Cl                                            chlorination of the aromatic ring                    -28.6
Sc1ccnnc1 + O[N+](=O)[O-] = O=[N+]([O-])c1nnccc1S + O                          nitration of the aromatic ring with nitric acid      -23.9
Sc1ccnnc1 + O[N+](=O)[O-] = O=[N+]([O-])c1cnncc1S + O                          nitration of the aromatic ring with nitric acid      -24.1
FC(F)(F)CCCl + ClCl = FC(F)(F)C(Cl)CCl + Cl                                    chlorination of a saturated carbon                   -23.4
FC(F)(F)CCCl + C = CCCCl + FC(F)F                                              exchange of groups with methane                      7.8
FC(F)(F)CCCl + ClCl = FC(F)(F)CC(Cl)Cl + Cl                                    chlorination of a saturated carbon                   -24.2
FC(F)(F)CCCl = C=CC(F)(F)F + Cl                                                loss of hydrogen chloride                            16.6
FC(F)(F)CCCl + C = CC(F)(F)F + CCCl                                            exchange of groups with methane                      -0.3
FC(F)(F)CCCl + O = OCCC(F)(F)F + Cl                                            exchange of chlorine for hydroxyl                    4.9
[N-]=[N+]=CC=CCS + ClCl = [N-]=[N+]=CC=CC(S)Cl + Cl                            chlorination of a saturated carbon                   -27.3
[N-]=[N+]=CC=CCS + Br = [N-]=[N+]=CCC(Br)CS                                    addition of hydrogen bromide to the C=C bond         -12.8
[N-]=[N+]=CC=CCS + BrBr = [N-]=[N+]=CC(Br)C(Br)CS                              addition of bromine to the C=C bond                  -24.7
[N-]=[N+]=CC=CCS + O = [N-]=[N+]=CCC(O)CS                                      addition of water to the C=C bond                    -6.3
[N-]=[N+]=CC=CCS + Br = [N-]=[N+]=CC(Br)CCS                                    addition of hydrogen bromide to the C=C bond         -13.4
[N-]=[N+]=CC=CCS + Cl = [N-]=[N+]=CCC(Cl)CS                                    addition of hydrogen chloride to the C=C bond        -10.9
[N-]=[N+]=CC=CCS + O = OCC=CCS + N#N                                           exchange of diazo nitrogen for water                 -52.0
[N-]=[N+]=CC=CCS + C=CC=C = [N-]=[N+]=CC1CC=CCC1CS                             Diels-Alder reaction with 1,3-butadiene              -34.8
C=CC1(S)CC1 + [H][H] = C=CC(S)CC                                               opening of the three-membered ring with hydrogen     -35.5
C=CC1(S)CC1 + ClCl = C=CC1(S)CC1Cl + Cl                                        chlorination of a saturated carbon                   -26.7
C=CC1(S)CC1 + C = C=C + CC1(S)CC1                                              exchange of groups with methane                      4.9
C=CC1(S)CC1 + O = CC(O)C1(S)CC1                                                addition of water to the C=C bond                    -13.9
C=CC1(S)CC1 + Cl = CC(Cl)C1(S)CC1                                              addition of hydrogen chloride to the C=C bond        -18.4
C=CC1(S)CC1 + Br = CC(Br)C1(S)CC1                                              addition of hydrogen bromide to the C=C bond         -20.5
C=CC1(S)CC1 + Br = SC1(CCBr)CC1                                                addition of hydrogen bromide to the C=C bond         -17.2
C=CC1(S)CC1 + [H][H] = C=CC(C)(C)S                                             opening of the three-membered ring with hydrogen     -37.8
COCC(=O)OC(C)=O + C = CC(=O)OC(C)=O + COC                                      exchange of groups with methane                      2.9
COCC(=O)OC(C)=O + ClCl = COCC(=O)OC(=O)CCl + Cl                                chlorination of a saturated carbon                   -22.9
COCC(=O)OC(C)=O + O = CC(=O)O + COCC(=O)O                                      hydrolysis of the C(=O)-O bond                       -9.5
COCC(=O)OC(C)=O + C = CC + COCC(=O)OC=O                                        exchange of groups with methane                      8.8
COCC(=O)OC(C)=O + ClCl = COC(Cl)C(=O)OC(C)=O + Cl                              chlorination of a saturated carbon                   -28.4
FC(F)n1cccn1 + O[N+](=O)[O-] = O=[N+]([O-])c1cnn(C(F)F)c1 + O                  nitration of the aromatic ring with nitric acid      -25.6
FC(F)n1cccn1 + ClCl = FC(F)n1ccc(Cl)n1 + Cl                                    chlorination of the aromatic ring                    -26.9
FC(F)n1cccn1 + ClCl = FC(F)(Cl)n1cccn1 + Cl                                    chlorination of a saturated carbon                   -23.9
FC(F)n1cccn1 + ClCl = FC(F)n1nccc1Cl + Cl                                      chlorination of the aromatic ring                    -23.9
FC(F)n1cccn1 + O[N+](=O)[O-] = O=[N+]([O-])c1ccn(C(F)F)n1 + O                  nitration of the aromatic ring with nitric acid      -24.6
OC1CCCSCCC1 = O=C1CCCSCCC1 + [H][H]                                            loss of hydrogen from the alcohol                    10.1
OC1CCCSCCC1 + ClCl = OC1(Cl)CCCSCCC1 + Cl                                      chlorination of a saturated carbon                   -37.8
OC1CCCSCCC1 = C1=CCCSCCC1 + O                                                  loss of water                                        5.2
OC1CCCSCCC1 + ClCl = OC1CCCSC(Cl)CC1 + Cl                                      chlorination of a saturated carbon                   -29.3
OC1CCCSCCC1 + OO = O=S1CCCC(O)CCC1 + O                                         oxidation of the sulfur atom with hydrogen peroxide  -51.9
COc1ccccn1 + ClCl = COc1cc(Cl)ccn1 + Cl                                        chlorination of the aromatic ring                    -29.3
COc1ccccn1 + ClCl = COc1ncccc1Cl + Cl                                          chlorination of the aromatic ring                    -27.1
COc1ccccn1 + O[N+](=O)[O-] = COc1ccc([N+](=O)[O-])cn1 + O                      nitration of the aromatic ring with nitric acid      -29.6
COc1ccccn1 + O[N+](=O)[O-] = COc1cccc([N+](=O)[O-])n1 + O                      nitration of the aromatic ring with nitric acid      -29.4
COc1ccccn1 + ClCl = ClCOc1ccccn1 + Cl                                          chlorination of a saturated carbon                   -29.5
C=CCC(C#N)CBr + ClCl = C=CCC(C#N)C(Cl)Br + Cl                                  chlorination of a saturated carbon                   -24.2
C=CCC(C#N)CBr + Cl = CC(Cl)CC(C#N)CBr                                          addition of hydrogen chloride to the C=C bond        -17.3
C=CCC(C#N)CBr + Br = N#CC(CBr)CCCBr                                            addition of hydrogen bromide to the C=C bond         -16.6
C=CCC(C#N)CBr = C=CCC(=C)C#N + Br                                              loss of hydrogen bromide                             14.7
C=CCC(C#N)CBr + C=CC=C = N#CC(CBr)CC1CC=CCC1                                   Diels-Alder reaction with 1,3-butadiene              -39.3
C=CCC(C#N)CBr + C = C=C + CCC(C#N)CBr                                          exchange of groups with methane                      5.1
C=CCC(C#N)CBr + ClCl = C=CCC(Cl)(C#N)CBr + Cl                                  chlorination of a saturated carbon                   -25.2
C=CCC(C#N)CBr + O = CC(O)CC(C#N)CBr                                            addition of water to the C=C bond                    -12.9
NCNC(=O)C(N)S + O = NC(S)C(=O)O + NCN                                          hydrolysis of the C(=O)-N bond                       8.9
NCNC(=O)C(N)S + ClCl = NC(Cl)NC(=O)C(N)S + Cl                                  chlorination of a saturated carbon                   -30.9
NCNC(=O)C(N)S + C = CC(N)S + NCNC=O                                            exchange of groups with methane                      8.6
NCNC(=O)C(N)S + ClCl = NCNC(=O)C(N)(S)Cl + Cl                                  chlorination of a saturated carbon                   -27.1
O=[N+]([O-])c1ccccn1 + ClCl = O=[N+]([O-])c1ccc(Cl)cn1 + Cl                    chlorination of the aromatic ring                    -27.5
O=[N+]([O-])c1ccccn1 + O[N+](=O)[O-] = O=[N+]([O-])c1ccc([N+](=O)[O-])nc1 + O  nitration of the aromatic ring with nitric acid      -25.2
O=[N+]([O-])c1ccccn1 + ClCl = O=[N+]([O-])c1cccc(Cl)n1 + Cl                    chlorination of the aromatic ring                    -29.2
O=[N+]([O-])c1ccccn1 + 3 [H][H] = Nc1ccccn1 + 2 O                              reduction of the nitro group with hydrogen           -117.5
O=[N+]([O-])c1ccccn1 + O[N+](=O)[O-] = O=[N+]([O-])c1cccc([N+](=O)[O-])n1 + O  nitration of the aromatic ring with nitric acid      -25.4